**Effects of one substituent (calculated, gas phase, 298.15 K, ±0.5 kcal/mol)**

Bond dissociation enthalpy

| substituent | molecule | product | bond dissociation enthalpy (kcal/mol) |
| --- | --- | --- | --- |
| amino | NCSC[N+](=O)[O-] | NC[S] + [CH2][N+](=O)[O-] | 73.3 |
| mercapto | O=[N+]([O-])CSCS | [CH2][N+](=O)[O-] + [S]CS | 73.3 |
| acetyl | CC(=O)CSC[N+](=O)[O-] | CC(=O)C[S] + [CH2][N+](=O)[O-] | 73.7 |
| carboxy | O=C(O)CSC[N+](=O)[O-] | O=C(O)C[S] + [CH2][N+](=O)[O-] | 73.9 |
| phenyl | O=[N+]([O-])CSCc1ccccc1 | [CH2][N+](=O)[O-] + [S]Cc1ccccc1 | 75.3 |

Deprotonation enthalpy

| substituent | molecule | product | deprotonation enthalpy (kcal/mol) |
| --- | --- | --- | --- |
| methylsulfonyl | CC(=O)C1CCN(S(C)(=O)=O)C1 | CC(=O)[C-]1CCN(S(C)(=O)=O)C1 | 351.8 |
| cyano | CC(=O)C1CCN(C#N)C1 | CC(=O)[C-]1CCN(C#N)C1 | 352.9 |
| acetoxy | CC(=O)ON1CCC(C(C)=O)C1 | CC(=O)ON1CC[C-](C(C)=O)C1 | 357.8 |
| carboxy | CC(=O)C1CCN(C(=O)O)C1 | CC(=O)[C-]1CCN(C(=O)O)C1 | 358.0 |
| hydroxymethyl | CC(=O)C1CCN(CO)C1 | CC(=O)[C-]1CCN(CO)C1 | 362.4 |

| substituent | molecule | product | deprotonation enthalpy (kcal/mol) |
| --- | --- | --- | --- |
| nitro | O=C(NC[N+](=O)[O-])NC[N+](=O)[O-] | O=C(N[CH-][N+](=O)[O-])NC[N+](=O)[O-] | 335.0 |
| cyano | N#CCNC(=O)NC[N+](=O)[O-] | N#C[CH-]NC(=O)NC[N+](=O)[O-] | 346.0 |
| carboxy | O=C(O)CNC(=O)NC[N+](=O)[O-] | O=C(O)[CH-]NC(=O)NC[N+](=O)[O-] | 347.3 |
| methylsulfonyl | CS(=O)(=O)CNC(=O)NC[N+](=O)[O-] | CS(=O)(=O)[CH-]NC(=O)NC[N+](=O)[O-] | 347.3 |
| methoxycarbonyl | COC(=O)CNC(=O)NC[N+](=O)[O-] | COC(=O)[CH-]NC(=O)NC[N+](=O)[O-] | 349.7 |